Conformers (calculated, gas phase, atoms numbered as in the SMILES, hydrogens last, ±0.4 kJ/mol)

C[Si](C)(CC(=O)OCCl)c1cc(F)c(B(O)O)c(Br)c1:

conformer,shape,relative energy (kJ/mol)
1,C1-Si2-C4-C5 76°; Si2-C4-C5-O6 -79°; C4-C5-O7-C8 -171°; C5-O7-C8-Cl9 171°; C1-Si2-C10-C11 156°,0.0
2,C1-Si2-C4-C5 72°; Si2-C4-C5-O6 95°; C4-C5-O7-C8 174°; C5-O7-C8-Cl9 -85°; C1-Si2-C10-C11 163°,4.1
3,C1-Si2-C4-C5 164°; Si2-C4-C5-O6 75°; C4-C5-O7-C8 175°; C5-O7-C8-Cl9 87°; C1-Si2-C10-C11 -16°,4.9
4,C1-Si2-C4-C5 88°; Si2-C4-C5-O6 107°; C4-C5-O7-C8 174°; C5-O7-C8-Cl9 -84°; C1-Si2-C10-C11 -167°,5.2
5,C1-Si2-C4-C5 -67°; Si2-C4-C5-O6 -89°; C4-C5-O7-C8 -172°; C5-O7-C8-Cl9 84°; C1-Si2-C10-C11 -56°,6.0

CC(=O)/C=C\[C@H](C=O)CC#N:

conformer,shape,relative energy (kJ/mol)
1,C1-C2-C4-C5 -162°; C4-C5-C6-C7 -85°; C5-C6-C7-O8 -120°; C5-C6-C9-C10 -60°,0.0
2,C1-C2-C4-C5 -168°; C4-C5-C6-C7 -81°; C5-C6-C7-O8 -133°; C5-C6-C9-C10 51°,2.6
3,C1-C2-C4-C5 169°; C4-C5-C6-C7 -156°; C5-C6-C7-O8 10°; C5-C6-C9-C10 57°,5.5
4,C1-C2-C4-C5 -178°; C4-C5-C6-C7 50°; C5-C6-C7-O8 -164°; C5-C6-C9-C10 -59°,6.7

C[C@]1(N)[C@H]([N+](=O)[O-])CO[C@]2(NO)CCC[C@]21Cl:

conformer,shape,relative energy (kJ/mol)
1,C1-C2-N3-H21 66°; C2-C4-N5-O6 -119°; O9-C10-N11-O12 -54°; C10-N11-O12-H27 42°; C1 on C2 equatorial; N3 on C2 axial; N5 on C4 axial; N11 on C10 axial; C13 on C10 equatorial; C15 on C16 equatorial; Cl17 on C16 axial; hydrogen bond N11-H···N3 2.07 Å; hydrogen bond O12-H···O9 2.19 Å,0.0
2,C1-C2-N3-H21 65°; C2-C4-N5-O6 -117°; O9-C10-N11-O12 -51°; C10-N11-O12-H27 -124°; C1 on C2 equatorial; N3 on C2 axial; N5 on C4 axial; N11 on C10 axial; C13 on C10 equatorial; C15 on C16 equatorial; Cl17 on C16 axial; hydrogen bond N11-H···N3 2.04 Å,1.0
3,C1-C2-N3-H21 -168°; C2-C4-N5-O6 72°; O9-C10-N11-O12 -64°; C10-N11-O12-H27 86°,1.4
4,C1-C2-N3-H21 -163°; C2-C4-N5-O6 63°; O9-C10-N11-O12 -171°; C10-N11-O12-H27 -105°; C1 on C2 equatorial; N3 on C2 axial; N5 on C4 axial; N11 on C10 axial; C13 on C10 equatorial; C15 on C16 equatorial; Cl17 on C16 axial,4.5

C[C@]1(N)[C@H]([N+](=O)[O-])CO[C@@]2(NO)CCC[C@@]21Cl:

conformer,shape,relative energy (kJ/mol)
1,C1-C2-N3-H21 -178°; C2-C4-N5-O6 76°; O9-C10-N11-O12 163°; C10-N11-O12-H27 130°; C1 on C2 axial; N3 on C2 equatorial; N5 on C4 equatorial; N11 on C10 axial; C13 on C10 equatorial; C15 on C16 equatorial; Cl17 on C16 axial,0.0
2,C1-C2-N3-H21 47°; C2-C4-N5-O6 -76°; O9-C10-N11-O12 56°; C10-N11-O12-H27 126°; C1 on C2 axial; N3 on C2 equatorial; N5 on C4 equatorial; N11 on C10 axial; C13 on C10 equatorial; C15 on C16 equatorial; Cl17 on C16 axial,10.2
3,C1-C2-N3-H21 52°; C2-C4-N5-O6 69°; O9-C10-N11-O12 72°; C10-N11-O12-H27 -108°; C1 on C2 axial; N3 on C2 equatorial; N5 on C4 equatorial; N11 on C10 axial; C13 on C10 equatorial; C15 on C16 equatorial; Cl17 on C16 axial; hydrogen bond N3-H···O6 2.17 Å,12.5
4,C1-C2-N3-H21 -67°; C2-C4-N5-O6 -108°; O9-C10-N11-O12 164°; C10-N11-O12-H27 131°; C1 on C2 axial; N3 on C2 equatorial; N5 on C4 equatorial; N11 on C10 axial; C13 on C10 equatorial; C15 on C16 equatorial; Cl17 on C16 axial; hydrogen bond N3-H···O7 2.18 Å,16.7
5,C1-C2-N3-H21 -63°; C2-C4-N5-O6 71°; O9-C10-N11-O12 55°; C10-N11-O12-H27 -43°; C1 on C2 axial; N3 on C2 equatorial; N5 on C4 equatorial; N11 on C10 axial; C13 on C10 equatorial; C15 on C16 equatorial; Cl17 on C16 axial; hydrogen bond N3-H···O6 2.21 Å; hydrogen bond O12-H···O9 2.21 Å,20.0